Computed forces (±0.2 kcal/mol/Å), one bond to hydrogen stretched or pressed. Atoms in the order of the SMILES, hydrogens last

molecule,bond,relaxed length (Å),length (Å),"force on H, away from its neighbour (kcal/mol/Å)",energy above the relaxed shape (kcal/mol)
CP(C)COC(=O)/C=C\[C@H]1CO1,C3–H18,1.089,0.958,148.7,8.6
CS(=O)(=O)c1ccc([C@H]2CO2)s1,C10–H20,1.082,0.952,151.8,8.6